Reaction thermochemistry, computed (gas phase, 298.15 K, from a machine-learned potential, ±2 kJ/mol):

reaction	ΔH (kJ/mol)	ΔG (kJ/mol)	log10 K
C=CCOCF + ClCl → C=CC(Cl)OCF + Cl	-135	-133	23.3
C=CCOCF + Cl → CC(Cl)COCF	-77	-31	5.5
C=CCOCF + C=CC=C → FCOCC1CC=CCC1	-172	-110	19.3
C=CCOCF + C → C=CC + COCF	16	7	-1.3
C=CCOCF + C → C=C + CCOCF	14	9	-1.7
C=CCOCF + O → OCCCOCF	-45	2	-0.4
C=CCOCF + Cl → FCOCCCCl	-71	-26	4.6
C=CCOCF + [H][H] → CCCOCF	-133	-97	16.9
C=CCOCN + Br → NCOCCCBr	-79	-34	5.9
C=CCOCN + C=CC=C → NCOCC1CC=CCC1	-171	-110	19.2
C=CCOCN + BrBr → NCOCC(Br)CBr	-126	-79	13.8
C=CCOCN + Cl → NCOCCCCl	-68	-23	4.0
C=CCOCN + C → C=CC + COCN	17	9	-1.6
C=CCOCN + Cl → CC(Cl)COCN	-76	-31	5.4
C=CCOCN + [H][H] → CCCOCN	-131	-96	16.7
C=CCOCN + ClCl → C=CCOC(N)Cl + Cl	-140	-138	24.1
C=CCOCS + ClCl → C=CCOC(S)Cl + Cl	-123	-120	21.0
C=CCOCS + C=CC=C → SCOCC1CC=CCC1	-171	-110	19.3
C=CCOCS + Br → SCOCCCBr	-77	-32	5.6
C=CCOCS + O → CC(O)COCS	-61	-14	2.5
C=CCOCS + Cl → SCOCCCCl	-69	-24	4.2
C=CCOCS + ClCl → C=CC(Cl)OCS + Cl	-140	-138	24.1
C=CCOCS + O → OCCCOCS	-42	3	-0.6
C=CCOCS + [H][H] → CCCOCS	-131	-97	17.0
C=CCOC[N+](=O)[O-] + ClCl → C=CC(Cl)OC[N+](=O)[O-] + Cl	-130	-127	22.2
C=CCOC[N+](=O)[O-] + C → C=C + CCOC[N+](=O)[O-]	16	11	-1.9
C=CCOC[N+](=O)[O-] + C=CC=C → O=[N+]([O-])COCC1CC=CCC1	-171	-108	19.0
C=CCOC[N+](=O)[O-] + Cl → O=[N+]([O-])COCCCCl	-66	-21	3.6
C=CCOC[N+](=O)[O-] + ClCl → C=CCOC(Cl)[N+](=O)[O-] + Cl	-106	-103	18.1
C=CCOC[N+](=O)[O-] + Br → CC(Br)COC[N+](=O)[O-]	-71	-26	4.5
C=CCOC[N+](=O)[O-] + O → CC(O)COC[N+](=O)[O-]	-59	-11	2.0
C=CCOC[N+](=O)[O-] + Cl → CC(Cl)COC[N+](=O)[O-]	-73	-28	5.0
CC#CCOCC(C)=O + C → C#CCOCC(C)=O + CC	31	31	-5.4
CC#CCOCC(C)=O + [H][H] → CC=CCOCC(C)=O	-167	-128	22.5
CC#CCOCC(C)=O + [H][H] → CC#CCOCC(C)O	-71	-33	5.8
CC#CCOCC(C)=O + ClCl → CC#CCOC(Cl)C(C)=O + Cl	-135	-133	23.3
CC#CCOCC(C)=O + C#N → CC#CCOCC(C)(O)C#N	-55	-6	1.0
CC#CCOCC(C)=O + NO → CC#CCOCC(C)=NO + O	-47	-40	7.0
CC#CCOCC(C)=O + O → CC#CCOCC(C)(O)O	-31	19	-3.3
CC#CCOCC(C)=O + ClCl → CC#CCOCC(=O)CCl + Cl	-105	-100	17.5
CC#CCOCF + C → CC#CC + COCF	9	5	-0.8
CC#CCOCF + ClCl → FCOCC#CCCl + Cl	-99	-95	16.7
CC#CCOCF + C → C#CC + CCOCF	12	11	-1.9
CC#CCOCF + ClCl → CC#CCOC(F)Cl + Cl	-128	-125	21.9
CC#CCOCF + [H][H] → CC=CCOCF	-169	-129	22.6
CC#CCOC[SiH3] + [H][H] → CC=CCOC[SiH3]	-168	-128	22.4
CC#CCOC[SiH3] + C → CC#CC + COC[SiH3]	11	6	-1.1
CC#CCOC[SiH3] + ClCl → CC#CC(Cl)OC[SiH3] + Cl	-129	-127	22.2
CC#CCOC[SiH3] + C → C#CC + CCOC[SiH3]	13	12	-2.0
CC#CCOC[SiH3] + ClCl → [SiH3]COCC#CCCl + Cl	-101	-97	17.0
CC(=O)COCC#N + [H][H] → CC(O)COCC#N	-70	-32	5.5
CC(=O)COCC#N + C#N → CC(O)(C#N)COCC#N	-50	-1	0.3
CC(=O)COCC#N + ClCl → CC(=O)COC(Cl)C#N + Cl	-110	-107	18.8
CC(=O)COCC#N + O → CC(=O)COCC(N)=O	-90	-41	7.1
CC(=O)COCC#N + NO → CC(COCC#N)=NO + O	-49	-42	7.4
CC(=O)COCC#N + CO → COC(C)(O)COCC#N	-42	14	-2.5
CC(=O)COCC#N + C → CC(C)=O + COCC#N	12	2	-0.4
CC(=O)COCC#N + ClCl → N#CCOCC(=O)CCl + Cl	-100	-96	16.8